## Conformers, computed (isolated molecules, atoms numbered as in the SMILES, hydrogens last, ±0.4 kJ/mol)

### NC[C@@H]1C[C@@H](F)[C@]2(O)C[C@H](/N=C/c3ccccc3)[C@@H]2O1

{"conformer": "1", "shape": "H21-N1-C2-C3 64°; N1-C2-C3-C4 179°; C5-C7-O8-H29 48°; C9-C10-N11-C12 13°; N11-C12-C13-C14 -180°", "delta_e_kj_per_mol": 0.0}
{"conformer": "2", "shape": "H21-N1-C2-C3 179°; N1-C2-C3-C4 60°; C5-C7-O8-H29 46°; C9-C10-N11-C12 132°; N11-C12-C13-C14 -1°", "delta_e_kj_per_mol": 2.0}
{"conformer": "3", "shape": "H21-N1-C2-C3 63°; N1-C2-C3-C4 179°; C5-C7-O8-H29 46°; C9-C10-N11-C12 129°; N11-C12-C13-C14 177°", "delta_e_kj_per_mol": 3.7}
{"conformer": "4", "shape": "H21-N1-C2-C3 -54°; N1-C2-C3-C4 178°; C5-C7-O8-H29 -44°; C9-C10-N11-C12 142°; N11-C12-C13-C14 7°", "delta_e_kj_per_mol": 5.5}
{"conformer": "5", "shape": "H21-N1-C2-C3 -162°; N1-C2-C3-C4 -62°; C5-C7-O8-H29 47°; C9-C10-N11-C12 -137°; N11-C12-C13-C14 0°", "delta_e_kj_per_mol": 7.5}

### NC[C@@H]1C[C@@H](F)[C@]2(O)C[C@H](/N=C\c3ccccc3)[C@@H]2O1

{"conformer": "1", "shape": "H21-N1-C2-C3 62°; N1-C2-C3-C4 59°; C5-C7-O8-H29 46°; C9-C10-N11-C12 -148°; N11-C12-C13-C14 139°", "delta_e_kj_per_mol": 0.0}
{"conformer": "2", "shape": "H21-N1-C2-C3 62°; N1-C2-C3-C4 61°; C5-C7-O8-H29 -49°; C9-C10-N11-C12 161°; N11-C12-C13-C14 -140°", "delta_e_kj_per_mol": 0.9}
{"conformer": "3", "shape": "H21-N1-C2-C3 -58°; N1-C2-C3-C4 -60°; C5-C7-O8-H29 -50°; C9-C10-N11-C12 161°; N11-C12-C13-C14 43°", "delta_e_kj_per_mol": 6.7}
{"conformer": "4", "shape": "H21-N1-C2-C3 170°; N1-C2-C3-C4 -59°; C5-C7-O8-H29 -48°; C9-C10-N11-C12 160°; N11-C12-C13-C14 45°", "delta_e_kj_per_mol": 6.7}
{"conformer": "5", "shape": "H21-N1-C2-C3 -178°; N1-C2-C3-C4 -175°; C5-C7-O8-H29 -51°; C9-C10-N11-C12 -179°; N11-C12-C13-C14 117°", "delta_e_kj_per_mol": 9.9}

### C=C[C@@H](OC/C=C\C(=O)OC)c1ccc(C)cc1

{"conformer": "1", "shape": "C1-C2-C3-O4 125°; C2-C3-O4-C5 -171°; C3-O4-C5-C6 180°; O4-C5-C6-C7 -180°; C6-C7-C8-O9 2°", "delta_e_kj_per_mol": 0.0}
{"conformer": "2", "shape": "C1-C2-C3-O4 123°; C2-C3-O4-C5 176°; C3-O4-C5-C6 60°; O4-C5-C6-C7 -127°; C6-C7-C8-O9 -26°", "delta_e_kj_per_mol": 0.8}
{"conformer": "3", "shape": "C1-C2-C3-O4 -134°; C2-C3-O4-C5 -168°; C3-O4-C5-C6 73°; O4-C5-C6-C7 -160°; C6-C7-C8-O9 -11°", "delta_e_kj_per_mol": 2.1}
{"conformer": "4", "shape": "C1-C2-C3-O4 122°; C2-C3-O4-C5 -175°; C3-O4-C5-C6 -93°; O4-C5-C6-C7 136°; C6-C7-C8-O9 12°", "delta_e_kj_per_mol": 2.4}